Computed conformers of C=CCC(=O)O[C@H](C)C[S@@](C)=O (isolated molecules, atoms numbered as in the SMILES, hydrogens last, ±0.004 eV)

conformer: shape, energy above the lowest (eV)
1: C1-C2-C3-C4 -127°; C2-C3-C4-O5 -16°; C3-C4-O6-C7 177°; C4-O6-C7-C8 -159°; O6-C7-C9-S10 -166°, 0.000
2: C1-C2-C3-C4 -131°; C2-C3-C4-O5 -12°; C3-C4-O6-C7 179°; C4-O6-C7-C8 -80°; O6-C7-C9-S10 -66°, 0.002
3: C1-C2-C3-C4 -124°; C2-C3-C4-O5 6°; C3-C4-O6-C7 -170°; C4-O6-C7-C8 -167°; O6-C7-C9-S10 45°, 0.002
4: C1-C2-C3-C4 -131°; C2-C3-C4-O5 -27°; C3-C4-O6-C7 178°; C4-O6-C7-C8 -81°; O6-C7-C9-S10 -67°, 0.004
5: C1-C2-C3-C4 -117°; C2-C3-C4-O5 -76°; C3-C4-O6-C7 -176°; C4-O6-C7-C8 -161°; O6-C7-C9-S10 -167°, 0.008